**Reaction thermochemistry (computed, gas phase, 298.15 K, from a machine-learned potential, ±2 kJ/mol)**

{"reaction": "COC1CCCN1 + ClCl (chlorine) = COC1(Cl)CCCN1 + Cl (hydrogen chloride)", "reaction_enthalpy_kj_per_mol": -153.0}